Conformers of NS(=O)(=O)[C@@H]1CCC[C@H](NO)CNC1, computed (isolated molecules, atoms numbered as in the SMILES, hydrogens last, ±0.1 kcal/mol)

{"conformer": "1", "shape": "H15-N1-S2-O3 134°; N1-S2-C5-C6 58°; C8-C9-N10-O11 168°; C9-N10-O11-H26 126°", "energy_above_the_lowest_kcal_per_mol": 0.00}
{"conformer": "2", "shape": "H15-N1-S2-O3 127°; N1-S2-C5-C6 -177°; C8-C9-N10-O11 168°; C9-N10-O11-H26 127°", "energy_above_the_lowest_kcal_per_mol": 0.19}
{"conformer": "3", "shape": "H15-N1-S2-O3 4°; N1-S2-C5-C6 -63°; C8-C9-N10-O11 -68°; C9-N10-O11-H26 123°", "energy_above_the_lowest_kcal_per_mol": 0.45}
{"conformer": "4", "shape": "H15-N1-S2-O3 0°; N1-S2-C5-C6 58°; C8-C9-N10-O11 159°; C9-N10-O11-H26 130°", "energy_above_the_lowest_kcal_per_mol": 1.34}
{"conformer": "5", "shape": "H15-N1-S2-O3 -1°; N1-S2-C5-C6 -64°; C8-C9-N10-O11 159°; C9-N10-O11-H26 131°", "energy_above_the_lowest_kcal_per_mol": 1.56}